Computed geometry (gas phase, Å, at the energy minimum):

15
C5H8OS
H -1.436 1.522 -0.069
H 1.998 0.319 -1.454
C 1.041 -0.050 0.462
C 0.399 -1.393 0.274
H 2.055 -0.100 0.853
H -0.761 -2.184 -1.403
C 1.028 0.477 -0.982
H -2.091 1.658 1.571
C -1.468 1.056 0.913
C -0.155 -1.424 -0.938
H 0.744 1.523 -1.062
H 0.313 -2.149 1.034
S 0.166 1.001 1.667
O 0.058 -0.313 -1.698
H -1.891 0.058 0.833

Structure: CS[C@H]1C=COC1

33
C11H16N4OS
N 0.485 -3.025 -0.579
H 3.055 -4.986 -0.297
C 2.516 -3.524 1.206
H -2.291 -0.205 -1.752
H 1.632 -1.961 2.397
H 1.694 2.983 -0.091
H -1.712 4.226 -1.428
C -1.164 3.663 0.484
H -2.301 5.233 -0.146
H 3.330 -3.756 1.877
C 2.366 -4.208 0.001
C 0.572 -2.331 0.557
H -1.328 -0.735 -3.119
H 1.008 2.722 1.528
C -0.466 -1.267 0.762
H -0.521 -1.012 1.820
N 1.386 -3.967 -0.862
C 1.589 -2.550 1.493
C -0.171 0.023 -0.032
H -1.437 -1.654 0.452
H 0.611 -0.632 -1.782
C 0.998 2.387 0.494
O -1.220 3.912 1.673
C -1.401 -0.765 -2.034
C -1.100 1.160 0.391
N -1.780 4.431 -0.451
C -0.425 2.453 -0.057
H -0.394 2.465 -1.146
H -1.206 1.173 1.477
H -1.520 -1.807 -1.728
H -2.090 1.041 -0.049
N -0.210 -0.121 -1.485
S 1.497 0.634 0.428

Structure: CN[C@]1(Cc2cccnn2)C[C@@H](C(N)=O)CS1

27
C9H17F
H 1.181 2.296 -1.732
C -2.052 -0.681 -0.662
C -0.555 -0.538 -0.917
H -1.904 -2.032 1.001
H 1.900 1.465 0.512
C 2.436 -0.498 -0.120
H -0.075 -1.509 -0.759
H -3.392 -1.106 0.985
H -1.830 -0.295 2.773
H -2.474 -1.438 -1.326
H -2.146 0.961 1.579
H 3.487 -0.243 -0.250
C 1.797 1.405 -1.612
F 0.330 1.070 2.309
C 1.575 0.755 -0.251
H -2.550 0.264 -0.898
H 0.301 -0.832 1.686
H 2.182 -1.235 -0.883
C -0.204 0.108 1.447
H -0.376 -0.266 -1.958
H -0.439 1.457 -0.157
C -1.685 -0.019 1.728
H 2.840 1.700 -1.727
H 2.332 -0.969 0.857
H 1.562 0.718 -2.427
C -2.321 -1.043 0.793
C 0.080 0.504 0.008

Structure: CC(C)[C@H]1CCCC[C@@H]1F

17
C5H10FN
H 0.597 0.135 2.301
C 0.515 -1.877 1.764
H -1.570 0.333 0.924
H 1.803 -0.138 -0.408
H 0.190 -2.685 1.124
H 1.569 1.095 -1.652
F 1.286 -2.302 2.777
H -1.796 1.936 -0.662
H -1.009 -0.987 -0.106
H 0.731 -0.466 -1.786
H -1.418 0.747 -1.928
C -0.675 -0.126 0.499
N -0.023 0.882 -0.326
H -0.497 2.259 -1.817
C 0.207 -0.599 1.608
C 1.076 0.310 -1.082
C -0.985 1.482 -1.231

Structure: CN(C)C/C=C/F

17
C5H10FN
H 0.509 -1.292 0.217
N -0.804 0.254 -0.419
C -1.713 -0.586 -1.176
H 0.038 1.174 2.035
H -0.953 -1.049 1.177
C 0.578 0.351 1.587
C -0.164 -0.527 0.632
H 2.381 0.840 2.634
H 0.780 0.060 -1.825
C 0.189 0.833 -1.308
H -2.477 -0.993 -0.515
F 2.625 -0.768 1.438
H -1.196 -1.425 -1.668
H -0.309 1.445 -2.058
H -2.204 0.008 -1.945
H 0.872 1.464 -0.743
C 1.848 0.212 1.936

Structure: CN(C)C/C=C\F